# Binding of pairs of molecules (calculated, gas phase, best geometry found, against the relaxed molecules far apart, ±0.1 kcal/mol)

pair: energy gained on contact (kcal/mol) | closest contact
pyrrole (c1cc[nH]c1) with ethylene oxide (C1CO1): 6.4 | H···O 1.97 Å
O=C(O)OCF with benzonitrile (N#Cc1ccccc1): 8.6 | H···N 1.84 Å